Geometry, calculated (gas phase, Å, at the energy minimum)

31
C12H17NO
H 1.20 -0.96 2.52
C -0.85 2.79 -1.65
H -0.97 0.39 -2.67
H 1.26 3.08 1.56
C 2.08 -2.44 0.54
H 0.33 5.12 0.51
C -0.22 -2.40 -0.15
H 2.85 -1.85 1.04
H 0.82 0.86 0.55
H -0.51 -1.00 2.08
H -2.34 -2.01 0.36
H -2.64 0.04 -0.80
H 2.05 -3.44 0.99
H 0.33 -2.49 2.58
C 0.66 3.00 0.66
C 0.14 4.15 0.07
C 0.42 1.76 0.10
O -0.49 -3.74 0.24
C -1.67 -0.45 -0.84
C -0.62 0.27 -1.64
H 2.35 -2.55 -0.51
C 0.43 -1.55 2.03
H -1.02 4.93 -1.56
C -0.34 1.64 -1.06
H -1.03 -3.73 1.04
C -1.50 -1.59 -0.18
H -1.44 2.71 -2.56
C -0.62 4.04 -1.09
H 0.18 -2.50 -1.16
N 0.81 -1.75 0.64
H 0.30 -0.31 -1.66
SMILES: CN(C)[C@@H](O)/C=C\Cc1ccccc1

37
C15H22
C -0.61 -0.52 -0.71
H 2.15 -0.65 1.43
C 1.55 -1.01 0.59
H 1.66 -2.98 -1.29
H 0.43 -6.24 1.19
C 0.28 -0.17 0.48
H -1.99 0.77 -1.83
C 0.05 4.30 -0.32
H -1.20 -1.42 -0.55
H -2.50 4.64 -1.15
C 0.58 -4.33 2.15
H 0.83 4.05 0.40
H 0.00 -0.67 -1.60
H 0.82 -2.31 2.84
H 0.08 1.98 -1.69
H -2.95 2.95 -1.39
C 1.27 -2.47 0.75
H 1.60 1.51 -0.00
C -1.03 3.24 -0.39
H 1.12 -5.37 -1.02
H 0.44 1.86 1.27
C 1.35 -3.35 -0.33
H -1.49 3.15 0.60
H 0.53 4.41 -1.30
C 0.57 1.34 0.32
H 2.15 -0.85 -0.32
C 0.88 -2.98 1.99
C -1.46 0.74 -0.88
C 1.05 -4.70 -0.18
H -1.70 3.68 -2.40
C 0.66 -5.19 1.06
H -0.36 5.27 -0.04
C -0.44 1.87 -0.73
H 0.28 -4.70 3.12
C -2.11 3.65 -1.39
H -2.20 0.80 -0.08
H -0.30 -0.32 1.39
SMILES: CC(C)[C@@H]1CC[C@@H](Cc2ccccc2)C1

37
C15H22
C -0.76 -3.37 0.74
C 1.25 -1.88 0.47
C -1.12 2.79 -1.42
C -1.11 -3.54 -2.01
C 1.37 1.80 1.44
H 2.14 2.45 1.02
C -1.82 -4.10 0.22
H 2.03 -1.74 -0.28
H -1.25 -3.60 -3.08
H 2.10 0.06 2.58
C 0.14 -2.72 -0.10
H -0.98 4.28 0.90
C 0.13 1.76 0.51
H -2.83 -4.75 -1.57
H 1.11 2.22 2.41
H 1.71 -2.41 1.31
H 0.78 4.41 0.98
C 1.87 0.35 1.56
H -2.06 2.73 -0.86
H -0.77 1.77 1.12
C -0.05 -2.81 -1.48
H -0.62 -3.31 1.81
H -2.51 -4.60 0.89
H -0.09 5.10 -0.39
H -1.19 3.66 -2.08
C 0.22 0.39 -0.16
H 2.79 0.22 0.97
H -0.02 -0.66 1.68
C -2.01 -4.18 -1.16
H 0.98 2.95 -1.04
H 0.94 0.42 -0.99
H -1.04 1.90 -2.03
C -0.06 4.26 0.30
C 0.05 2.94 -0.46
C 0.77 -0.51 0.94
H 0.64 -2.31 -2.15
H -0.73 0.04 -0.57
SMILES: CC(C)[C@@H]1CC[C@H](Cc2ccccc2)C1

21
C8H9F3O
O -0.94 -1.36 -1.36
H -1.78 1.62 0.75
C 1.39 0.56 1.25
C -0.92 1.14 1.20
F -0.93 -0.38 -3.36
F -0.98 -2.52 -3.18
H 0.42 -0.87 2.60
H 2.28 0.35 0.67
H -0.87 1.35 2.27
C -0.83 -0.36 0.89
C 0.16 0.80 -0.87
C 0.54 -0.71 1.53
H 0.98 -1.61 1.11
H 0.68 2.52 0.42
C -0.56 -0.29 -0.59
C -0.51 -1.41 -2.64
H 0.63 1.08 -1.80
H -1.66 -1.00 1.18
F 0.82 -1.44 -2.73
C 0.40 1.47 0.47
H 1.70 1.05 2.18
SMILES: FC(F)(F)OC1=C[C@@H]2CC[C@H]1C2